Heats of reaction (calculated, gas phase, 298.15 K, machine-learned potential, ±0.03 eV):

reaction: type; ΔH (eV); ΔG (eV)
NCN1CC(Cl)C(C(N)=O)CC1=O + Cl (hydrogen chloride) → NCN1CCC(C(N)=O)CC1=O + ClCl (chlorine): reverse of the chlorination of a saturated carbon; 1.276; 1.246
N (ammonia) + NCN1CCC(C(=O)O)CC1=O → NCN1CCC(C(N)=O)CC1=O + O (water): reverse of the hydrolysis of the C(=O)-N bond; -0.068; -0.069
CC1CCN(CN)C(=O)C1 + NC=O (formamide) → NCN1CCC(C(N)=O)CC1=O + C (methane): reverse of the exchange of groups with methane; -0.336; -0.218
NCN1CCC(C(N)=O)C(Cl)C1=O + Cl (hydrogen chloride) → NCN1CCC(C(N)=O)CC1=O + ClCl (chlorine): reverse of the chlorination of a saturated carbon; 1.121; 1.111